## Effects of one substituent, calculated (gas phase, 298.15 K, from a machine-learned potential, ±1.8 kJ/mol)

### Bond dissociation enthalpy

substituent: molecule | product | bond dissociation enthalpy (kJ/mol)
methylsulfinyl: COCOCS(C)=O | [CH3] + CS(=O)COC[O] | 342
trifluoromethoxy: COCOCOC(F)(F)F | [CH3] + [O]COCOC(F)(F)F | 346
acetoxy: COCOCOC(C)=O | [CH3] + CC(=O)OCOC[O] | 346
4-methylphenyl: COCOCc1ccc(C)cc1 | [CH3] + Cc1ccc(COC[O])cc1 | 347
methoxy: COCOCOC | [CH3] + COCOC[O] | 347
H: COCOC | [CH3] + COC[O] | 348
cyclopropyl: COCOCC1CC1 | [CH3] + [O]COCC1CC1 | 348
4-chlorophenyl: COCOCc1ccc(Cl)cc1 | [CH3] + [O]COCc1ccc(Cl)cc1 | 348
aminomethyl: COCOCCN | [CH3] + NCCOC[O] | 348
trimethylsilyl: COCOC[Si](C)(C)C | [CH3] + C[Si](C)(C)COC[O] | 348
allyl: C=CCCOCOC | C=CCCOC[O] + [CH3] | 348
silyl: COCOC[SiH3] | [CH3] + [O]COC[SiH3] | 349
cyclobutyl: COCOCC1CCC1 | [CH3] + [O]COCC1CCC1 | 349
trifluoromethyl: COCOCC(F)(F)F | [CH3] + [O]COCC(F)(F)F | 349
4-cyanophenyl: COCOCc1ccc(C#N)cc1 | [CH3] + N#Cc1ccc(COC[O])cc1 | 349
fluoromethyl: COCOCCF | [CH3] + [O]COCCF | 349
dimethylphosphino: COCOCP(C)C | [CH3] + CP(C)COC[O] | 349
methoxymethyl: COCCOCOC | COCCOC[O] + [CH3] | 349
4-nitrophenyl: COCOCc1ccc([N+](=O)[O-])cc1 | [CH3] + [O]COCc1ccc([N+](=O)[O-])cc1 | 349
benzyl: COCOCCc1ccccc1 | [CH3] + [O]COCCc1ccccc1 | 352

H: O=C(CBr)CCO | O=[C]CCO + [CH2]Br | 343
vinyl: C=CC(O)CC(=O)CBr | C=CC(O)C[C]=O + [CH2]Br | 343
ethynyl: C#CC(O)CC(=O)CBr | C#CC(O)C[C]=O + [CH2]Br | 344
mercapto: O=C(CBr)CC(O)S | O=[C]CC(O)S + [CH2]Br | 345
4-cyanophenyl: N#Cc1ccc(C(O)CC(=O)CBr)cc1 | N#Cc1ccc(C(O)C[C]=O)cc1 + [CH2]Br | 345
phenoxy: O=C(CBr)CC(O)Oc1ccccc1 | O=[C]CC(O)Oc1ccccc1 + [CH2]Br | 348
cyano: N#CC(O)CC(=O)CBr | N#CC(O)C[C]=O + [CH2]Br | 348
carboxy: O=C(CBr)CC(O)C(=O)O | O=[C]CC(O)C(=O)O + [CH2]Br | 349
acetamido: CC(=O)NC(O)CC(=O)CBr | CC(=O)NC(O)C[C]=O + [CH2]Br | 354

### Proton affinity

substituent: molecule | product | proton affinity (kJ/mol)
nitro: O=[N+]([O-])CSCCO | O=[N+]([O-])C[SH+]CCO | 792
cyano: N#CCSCCO | N#CC[SH+]CCO | 799
fluoro: OCCSCF | OCC[SH+]CF | 809
trifluoromethyl: OCCSCC(F)(F)F | OCC[SH+]CC(F)(F)F | 810
bromo: OCCSCBr | OCC[SH+]CBr | 820
chloro: OCCSCCl | OCC[SH+]CCl | 821
methylsulfonyl: CS(=O)(=O)CSCCO | CS(=O)(=O)C[SH+]CCO | 821
hydroxy: OCCSCO | OCC[SH+]CO | 834
ethynyl: C#CCSCCO | C#CC[SH+]CCO | 837
formyl: O=CCSCCO | O=CC[SH+]CCO | 842
methylthio: CSCSCCO | CSC[SH+]CCO | 851
amino: NCSCCO | NC[SH+]CCO | 853
vinyl: C=CCSCCO | C=CC[SH+]CCO | 857
acetyl: CC(=O)CSCCO | CC(=O)C[SH+]CCO | 858
methyl: CCSCCO | CC[SH+]CCO | 862
phenyl: OCCSCc1ccccc1 | OCC[SH+]Cc1ccccc1 | 870
isopropyl: CC(C)CSCCO | CC(C)C[SH+]CCO | 870
cyclobutyl: OCCSCC1CCC1 | OCC[SH+]CC1CCC1 | 871
carboxymethyl: O=C(O)CCSCCO | O=C(O)CC[SH+]CCO | 872
tert-butyl: CC(C)(C)CSCCO | CC(C)(C)C[SH+]CCO | 873